Bonds broken and formed (computed, isolated molecules, 298.15 K, bond dissociation enthalpies in kJ/mol, ±2 kJ/mol):

N#Cc1cscc1N + hydrogen peroxide, OO -> Nc1cscc1O + N#CO
Broken: C-C in N#Cc1cscc1N 577, O-O in hydrogen peroxide, OO 210
Formed: C-O in Nc1cscc1O 469, C-O in N#CO 492
ΔH = 787 - 961 = -174 kJ/mol